**Computed conformers (gas phase, atoms numbered as in the SMILES, hydrogens last, from a machine-learned potential, ±0.1 kcal/mol)**

**C1CN[C@H](C[C@]23CCC[C@@H]2CC3)C1**

conformer: shape | energy above the lowest (kcal/mol)
- 1: N3-C4-C5-C6 78°; C4-C5-C6-C7 -79° | 0.00
- 2: N3-C4-C5-C6 73°; C4-C5-C6-C7 -83° | 0.72
- 3: N3-C4-C5-C6 -87°; C4-C5-C6-C7 -90° | 1.36
- 4: N3-C4-C5-C6 -172°; C4-C5-C6-C7 -60° | 1.65
- 5: N3-C4-C5-C6 158°; C4-C5-C6-C7 166° | 3.12

**C1CN[C@H](C[C@@]23CCC[C@@H]2CC3)C1**

- 1: N3-C4-C5-C6 65°; C4-C5-C6-C7 56° | 0.00
- 2: N3-C4-C5-C6 165°; C4-C5-C6-C7 67° | 1.10
- 3: N3-C4-C5-C6 84°; C4-C5-C6-C7 -58° | 1.36
- 4: N3-C4-C5-C6 82°; C4-C5-C6-C7 -171° | 1.60
- 5: N3-C4-C5-C6 165°; C4-C5-C6-C7 -174° | 1.98

**CN(C)c1nnc2c(n1)[C@H](N)C[C@H]1[C@]2(CCO)CC[C@]1(F)Cl**

- 1: C1-N2-C4-N5 10°; C8-C10-N11-H30 41°; C13-C14-C15-C16 165°; C14-C15-C16-O17 55°; C15-C16-O17-H39 -76°; hydrogen bond O17-H···N6 2.08 Å | 0.00
- 2: C1-N2-C4-N5 -167°; C8-C10-N11-H30 160°; C13-C14-C15-C16 -170°; C14-C15-C16-O17 -76°; C15-C16-O17-H39 78°; hydrogen bond O17-H···N6 2.07 Å | 1.51
- 3: C1-N2-C4-N5 -11°; C8-C10-N11-H30 160°; C13-C14-C15-C16 178°; C14-C15-C16-O17 -79°; C15-C16-O17-H39 91°; hydrogen bond O17-H···N6 2.24 Å | 1.60
- 4: C1-N2-C4-N5 12°; C8-C10-N11-H30 -66°; C13-C14-C15-C16 174°; C14-C15-C16-O17 170°; C15-C16-O17-H39 178° | 2.57
- 5: C1-N2-C4-N5 -12°; C8-C10-N11-H30 43°; C13-C14-C15-C16 78°; C14-C15-C16-O17 -62°; C15-C16-O17-H39 -73° | 2.78

**CN(C)c1nnc2c(n1)[C@H](N)C[C@H]1[C@@]2(CCO)CC[C@]1(F)Cl**

- 1: C1-N2-C4-N5 -167°; C8-C10-N11-H30 -68°; C13-C14-C15-C16 -163°; C14-C15-C16-O17 -55°; C15-C16-O17-H39 78°; hydrogen bond O17-H···N6 2.06 Å | 0.00
- 2: C1-N2-C4-N5 -10°; C8-C10-N11-H30 -67°; C13-C14-C15-C16 161°; C14-C15-C16-O17 67°; C15-C16-O17-H39 -60°; hydrogen bond O17-H···N6 2.00 Å | 1.26
- 3: C1-N2-C4-N5 166°; C8-C10-N11-H30 -67°; C13-C14-C15-C16 -177°; C14-C15-C16-O17 -176°; C15-C16-O17-H39 -177° | 3.31
- 4: C1-N2-C4-N5 -167°; C8-C10-N11-H30 53°; C13-C14-C15-C16 166°; C14-C15-C16-O17 -83°; C15-C16-O17-H39 -70° | 3.48
- 5: C1-N2-C4-N5 -12°; C8-C10-N11-H30 -62°; C13-C14-C15-C16 -51°; C14-C15-C16-O17 -53°; C15-C16-O17-H39 -159° | 3.63

**CN(C)c1nnc2c(n1)[C@H](N)C[C@H]1[C@@]2(CCO)CC[C@@]1(F)Cl**

- 1: C1-N2-C4-N5 168°; C8-C10-N11-H30 53°; C13-C14-C15-C16 -163°; C14-C15-C16-O17 -55°; C15-C16-O17-H39 78°; hydrogen bond O17-H···N6 2.07 Å | 0.00
- 2: C1-N2-C4-N5 168°; C8-C10-N11-H30 -62°; C13-C14-C15-C16 -55°; C14-C15-C16-O17 -50°; C15-C16-O17-H39 -61° | 2.30
- 3: C1-N2-C4-N5 165°; C8-C10-N11-H30 -65°; C13-C14-C15-C16 -120°; C14-C15-C16-O17 70°; C15-C16-O17-H39 -174° | 2.72
- 4: C1-N2-C4-N5 11°; C8-C10-N11-H30 -68°; C13-C14-C15-C16 166°; C14-C15-C16-O17 -83°; C15-C16-O17-H39 -72° | 3.11
- 5: C1-N2-C4-N5 -165°; C8-C10-N11-H30 -61°; C13-C14-C15-C16 -54°; C14-C15-C16-O17 -52°; C15-C16-O17-H39 -158° | 3.50

**CN[C@]1(N)CC[C@@H](OC)CNO1**

- 1: C1-N2-C3-N4 -180°; N2-C3-N4-H17 -67°; C6-C7-O8-C9 -65° | 0.00
- 2: C1-N2-C3-N4 -49°; N2-C3-N4-H17 -172°; C6-C7-O8-C9 -166°; hydrogen bond N11-H···N2 2.25 Å | 0.12
- 3: C1-N2-C3-N4 -64°; N2-C3-N4-H17 -66°; C6-C7-O8-C9 -157° | 0.63
- 4: C1-N2-C3-N4 69°; N2-C3-N4-H17 55°; C6-C7-O8-C9 -70° | 2.31
- 5: C1-N2-C3-N4 69°; N2-C3-N4-H17 55°; C6-C7-O8-C9 -154° | 2.48